Geometry (computed, gas phase, Å, at the energy minimum)

41
C16H19N5O
C 1.443 2.011 1.606
H 1.588 0.791 3.377
C 0.501 1.073 0.843
C 2.091 -2.039 -0.262
N 5.033 0.188 3.613
C -0.076 1.769 -0.396
H -4.234 -2.889 -1.343
H 5.420 1.671 4.665
H -5.727 -2.084 -1.867
H 4.497 -1.243 2.346
C -4.653 -1.963 -1.750
O 4.729 1.514 4.020
C -1.051 0.917 -1.167
H -4.596 -1.002 -3.697
N -4.349 -0.819 -0.875
N 3.159 0.307 2.073
N 1.048 -1.179 -0.333
C -1.628 -0.339 -3.169
H -3.631 -2.479 -3.622
H 2.145 -2.933 -0.857
H 0.265 -1.230 -0.962
C 1.310 -0.142 0.542
C 2.262 1.299 2.677
C -3.101 -0.330 -1.266
H 0.169 0.822 -2.925
C 2.516 -0.471 1.100
H -1.383 -0.654 -4.175
H 0.867 2.808 2.079
H -4.465 -0.984 0.112
C -2.244 0.501 -0.561
H -0.571 2.687 -0.067
N 3.005 -1.646 0.603
C -0.755 0.499 -2.465
C 4.242 -0.256 2.707
C -2.795 -0.758 -2.562
H 2.855 2.010 3.234
H 0.748 2.062 -1.050
H -0.336 0.806 1.498
C -3.941 -1.601 -3.061
H -2.489 0.828 0.442
H 2.130 2.477 0.896

Structure: O/N=C\N1CC[C@@H](Cc2ccc3c(c2)NCC3)c2[nH]cnc21